Calculated reaction energies (gas phase, 298.15 K, ±3 kJ/mol):

| reaction | type | reaction enthalpy (kJ/mol) |
| --- | --- | --- |
| CN(C)C(O)(O)CP(C)C -> CN(C)C(O)=CP(C)C + O | loss of water | 44.1 |
| CN(C)C(O)(O)CP(C)C + ClCl -> CN(CCl)C(O)(O)CP(C)C + Cl | chlorination of a saturated carbon | -144.1 |
| CN(C)C(O)(O)CP(C)C + C -> CCP(C)C + CN(C)C(O)O | exchange of groups with methane | 36.5 |
| CN(C)C(O)(O)CP(C)C + C -> CN(C)C(C)(O)O + CP(C)C | exchange of groups with methane | 13.7 |
| CN(C)C(O)(O)CP(C)C + ClCl -> CN(C)C(O)(O)C(Cl)P(C)C + Cl | chlorination of a saturated carbon | -106.6 |
| COC(=O)C(C)(O)O -> C=C(O)C(=O)OC + O | loss of water | 51.8 |
| COC(=O)C(C)(O)O + ClCl -> CC(O)(O)C(=O)OCCl + Cl | chlorination of a saturated carbon | -115.2 |
| COC(=O)C(C)(O)O + O -> CC(O)(O)C(=O)O + CO | hydrolysis of the C(=O)-O bond | 23.1 |
| COC(=O)C(C)(O)O + ClCl -> COC(=O)C(O)(O)CCl + Cl | chlorination of a saturated carbon | -112.8 |
| COC(=O)C(C)(O)O + C -> CC + COC(=O)C(O)O | exchange of groups with methane | 35.2 |
| COC(=O)CC(C)(O)O + C -> CCC(C)(O)O + COC=O | exchange of groups with methane | 48.7 |
| COC(=O)CC(C)(O)O + O -> CC(O)(O)CC(=O)O + CO | hydrolysis of the C(=O)-O bond | 22.2 |
| COC(=O)CC(C)(O)O + ClCl -> COC(=O)C(Cl)C(C)(O)O + Cl | chlorination of a saturated carbon | -102.5 |
| COC(=O)CC(C)(O)O + ClCl -> CC(O)(O)CC(=O)OCCl + Cl | chlorination of a saturated carbon | -116.1 |
| COC(=O)CC(C)(O)O -> C=C(O)CC(=O)OC + O | loss of water | 78.8 |
| COC(=O)CC(C)(O)O + C -> CC + COC(=O)CC(O)O | exchange of groups with methane | 35.6 |
| COC(=O)CC(C)(O)O -> COC(=O)C=C(C)O + O | loss of water | 27.2 |
| COC(=O)CC(O)(O)C(N)=O + C -> CCC(=O)OC + NC(=O)C(O)O | exchange of groups with methane | 40.1 |
| COC(=O)CC(O)(O)C(N)=O -> COC(=O)C=C(O)C(N)=O + O | loss of water | 32.1 |
| COC(=O)CC(O)(O)C(N)=O + C -> CC(N)=O + COC(=O)CC(O)O | exchange of groups with methane | 28.2 |
| COC(=O)CC(O)(O)C(N)=O + O -> CO + NC(=O)C(O)(O)CC(=O)O | hydrolysis of the C(=O)-O bond | 23.0 |
| COC(=O)CC(O)(O)C(N)=O + ClCl -> NC(=O)C(O)(O)CC(=O)OCCl + Cl | chlorination of a saturated carbon | -115.4 |
| COC(=O)CC(O)(O)C(N)=O + ClCl -> COC(=O)C(Cl)C(O)(O)C(N)=O + Cl | chlorination of a saturated carbon | -88.8 |
| COC(=O)CC(O)(O)C(N)=O + O -> COC(=O)CC(O)(O)C(=O)O + N | hydrolysis of the C(=O)-N bond | 18.7 |
| COC(=O)CC(O)(O)N(C)C + C -> CCC(=O)OC + CN(C)C(O)O | exchange of groups with methane | 35.6 |
| COC(=O)CC(O)(O)N(C)C + C -> CN(C)C(C)(O)O + COC(C)=O | exchange of groups with methane | 18.6 |
| COC(=O)CC(O)(O)N(C)C + ClCl -> COC(=O)CC(O)(O)N(C)CCl + Cl | chlorination of a saturated carbon | -144.3 |
| COC(=O)CC(O)(O)N(C)C -> COC(=O)C=C(O)N(C)C + O | loss of water | 4.7 |
| COC(=O)CC(O)(O)N(C)C + O -> CN(C)C(O)(O)CC(=O)O + CO | hydrolysis of the C(=O)-O bond | 22.5 |
| COC(=O)CC(O)(O)N(C)C + ClCl -> CN(C)C(O)(O)CC(=O)OCCl + Cl | chlorination of a saturated carbon | -106.2 |
| COC(=O)CC(O)O + C -> CC(O)O + COC(C)=O | exchange of groups with methane | 15.3 |
| COC(=O)CC(O)O + ClCl -> COC(=O)CC(O)(O)Cl + Cl | chlorination of a saturated carbon | -137.7 |
| COC(=O)CC(O)O -> COC(=O)C=CO + O | loss of water | 31.9 |
| COC(=O)CC(O)O + C -> CCC(O)O + COC=O | exchange of groups with methane | 45.7 |
| COC(=O)CC(O)O + ClCl -> COC(=O)C(Cl)C(O)O + Cl | chlorination of a saturated carbon | -101.9 |
| COC(=O)CC(O)O -> COC(=O)CC(=O)O + [H][H] | loss of hydrogen from the alcohol | 24.9 |
| COC(=O)CC(O)O + O -> CO + O=C(O)CC(O)O | hydrolysis of the C(=O)-O bond | 22.2 |
| COC(C)(O)O + ClCl -> COC(O)(O)CCl + Cl | chlorination of a saturated carbon | -112.6 |
| COC(C)(O)O + C -> CC + COC(O)O | exchange of groups with methane | 32.2 |
| COC(C)(O)O + ClCl -> CC(O)(O)OCCl + Cl | chlorination of a saturated carbon | -132.3 |
| COC(C)(O)O -> C=C(O)OC + O | loss of water | 80.8 |
| COC(O)(O)CC(C)=O + ClCl -> COC(O)(O)C(Cl)C(C)=O + Cl | chlorination of a saturated carbon | -107.3 |
| COC(O)(O)CC(C)=O + [H][H] -> COC(O)(O)CC(C)O | hydrogenation of the C=O bond | -58.9 |
| COC(O)(O)CC(C)=O + C -> CCC(C)=O + COC(O)O | exchange of groups with methane | 42.0 |
| COC(O)(O)CC(C)=O + CO -> COC(C)(O)CC(O)(O)OC | addition of methanol to the carbonyl group | -48.4 |
| COC(O)(O)CC(C)=O + CN -> CN=C(C)CC(O)(O)OC + O | imine formation with methylamine | -5.5 |
| COC(O)(O)CC(C)=O + C#N -> COC(O)(O)CC(C)(O)C#N | addition of hydrogen cyanide to the carbonyl group | -33.7 |
| COC(O)(O)CC(C)=O + ClCl -> COC(O)(O)CC(=O)CCl + Cl | chlorination of a saturated carbon | -101.5 |
| COC(O)(O)CC(C)=O + O -> COC(O)(O)CC(C)(O)O | hydration of the carbonyl group | -27.9 |
| COC(O)(O)CC=O + CN -> CN=CCC(O)(O)OC + O | imine formation with methylamine | -22.8 |
| COC(O)(O)CC=O + [H][H] -> COC(O)(O)CCO | hydrogenation of the C=O bond | -77.1 |
| COC(O)(O)CC=O + CO -> COC(O)CC(O)(O)OC | addition of methanol to the carbonyl group | -58.9 |
| COC(O)(O)CC=O -> COC(O)=CC=O + O | loss of water | 17.1 |
| COC(O)(O)CC=O + C -> C=O + CCC(O)(O)OC | exchange of groups with methane | 49.0 |
| COC(O)(O)CC=O + C -> CC=O + COC(C)(O)O | exchange of groups with methane | 15.3 |
| COC(O)(O)CC=O + ClCl -> O=CCC(O)(O)OCCl + Cl | chlorination of a saturated carbon | -127.5 |
| COC(O)(O)CC=O + OO -> COC(O)(O)CC(=O)O + O | oxidation of the C(=O)-H group with hydrogen peroxide | -370.2 |
| COC(O)(O)CNC(C)=O + O -> CC(=O)O + COC(O)(O)CN | hydrolysis of the C(=O)-N bond | 28.2 |
| COC(O)(O)CNC(C)=O + ClCl -> CC(=O)NCC(O)(O)OCCl + Cl | chlorination of a saturated carbon | -132.5 |
| COC(O)(O)CNC(C)=O -> COC(O)=CNC(C)=O + O | loss of water | 85.4 |
| COC(O)(O)CNC(C)=O + ClCl -> COC(O)(O)CNC(=O)CCl + Cl | chlorination of a saturated carbon | -109.4 |
| COC(O)(O)CNC(C)=O + C -> CC + COC(O)(O)CNC=O | exchange of groups with methane | 39.6 |
| COC(O)(O)CNC(C)=O + C -> CNC(C)=O + COC(C)(O)O | exchange of groups with methane | 37.6 |
| COCC(O)(O)CCO -> C=CC(O)(O)COC + O | loss of water | 48.5 |
| COCC(O)(O)CCO + ClCl -> COCC(O)(O)C(Cl)CO + Cl | chlorination of a saturated carbon | -125.1 |
| COCC(O)(O)CCO + C -> CC(O)(O)CCO + COC | exchange of groups with methane | 19.4 |
| COCC(O)(O)CCO + ClCl -> COC(Cl)C(O)(O)CCO + Cl | chlorination of a saturated carbon | -135.4 |
| COCC(O)(O)CCO + C -> CCO + COCC(C)(O)O | exchange of groups with methane | 16.4 |
| COCC(O)(O)CCO -> COCC(O)(O)CC=O + [H][H] | loss of hydrogen from the alcohol | 77.1 |
| COCC(O)(O)CCO -> COC=C(O)CCO + O | loss of water | 63.5 |
| COCC(O)(O)Cc1ccco1 + O[N+](=O)[O-] -> COCC(O)(O)Cc1occc1[N+](=O)[O-] + O | nitration of the aromatic ring with nitric acid | -122.2 |
| COCC(O)(O)Cc1ccco1 + O[N+](=O)[O-] -> COCC(O)(O)Cc1cc([N+](=O)[O-])co1 + O | nitration of the aromatic ring with nitric acid | -115.8 |
| COCC(O)(O)Cc1ccco1 + C -> COCC(C)(O)O + Cc1ccco1 | exchange of groups with methane | 8.3 |
| COCC(O)(O)Cc1ccco1 + ClCl -> COCC(O)(O)Cc1ccc(Cl)o1 + Cl | chlorination of the aromatic ring | -109.3 |
| COCC(O)(O)Cc1ccco1 -> COCC(O)=Cc1ccco1 + O | loss of water | 52.1 |
| COCC(O)(O)Cc1ccco1 + ClCl -> COC(Cl)C(O)(O)Cc1ccco1 + Cl | chlorination of a saturated carbon | -136.2 |
| COCC(O)(O)Cc1ccco1 -> COC=C(O)Cc1ccco1 + O | loss of water | 65.0 |
| COCC(O)(O)Cc1ccco1 + ClCl -> OC(O)(COCCl)Cc1ccco1 + Cl | chlorination of a saturated carbon | -133.4 |